## Geometry of C=C(N)/C=C/[N+](=O)[O-], C4H6N2O2 (computed, isolated molecules, Å, at the energy minimum)

14
C=C(N)/C=C/[N+](=O)[O-]
C -0.1754 -1.9232 1.2314
C 0.2768 -1.0018 0.3629
N 1.3360 -1.2216 -0.5221
C -0.4148 0.2740 0.2505
C -0.1716 1.1673 -0.7094
N -0.9034 2.4203 -0.7460
O -0.6341 3.1660 -1.6809
O -1.7226 2.6595 0.1293
H 0.3049 -2.8855 1.3351
H -1.0551 -1.7255 1.8224
H 1.8485 -2.0660 -0.3249
H 1.9654 -0.4383 -0.6050
H -1.1688 0.5049 0.9895
H 0.5142 1.0699 -1.5329

Rotational constants (GHz): 5.464, 1.031, 0.872